Geometry and vibrations of O=C(Cl)/C=C/[C@@H](O)c1ccncc1, C9H8ClNO2 (computed, isolated molecules, Å, at the energy minimum)

Frequencies (harmonic, cm-1): 19, 32, 45, 143, 146, 153, 228, 235, 289, 301, 358, 381, 440, 487, 550, 594, 605, 657, 674, 721, 762, 825, 837, 888, 902, 976, 984, 1007, 1007, 1008, 1089, 1102, 1123, 1156, 1215, 1227, 1242, 1251, 1288, 1317, 1333, 1381, 1412, 1446, 1529, 1615, 1644, 1699, 1809, 2998, 3172, 3179, 3190, 3196, 3202, 3216, 3842
Zero-point energy: 408 kJ/mol
Entropy at 298.15 K (vibrations below 60 cm^-1 counted as 60): 460.6 J/(mol K)
Rotational constants (GHz): 1.327, 0.325, 0.301

21
O=C(Cl)/C=C/[C@@H](O)c1ccncc1 C9H8ClNO2
O -3.47 -3.21 0.83
C -3.09 -2.13 0.51
Cl -4.06 -1.17 -0.65
C -1.86 -1.49 1.00
C -1.44 -0.27 0.64
C -0.18 0.35 1.14
O 0.41 -0.53 2.08
C 0.74 0.64 -0.02
C 1.36 -0.39 -0.72
C 2.20 -0.08 -1.77
N 2.47 1.17 -2.17
C 1.87 2.15 -1.50
C 1.01 1.95 -0.43
H -1.30 -2.09 1.70
H -2.02 0.32 -0.07
H -0.44 1.30 1.62
H 1.26 -0.16 2.34
H 1.18 -1.42 -0.44
H 2.69 -0.87 -2.33
H 2.10 3.16 -1.83
H 0.57 2.79 0.08